**Reaction enthalpies from bond strengths, calculated (isolated molecules, 298.15 K, bond dissociation enthalpies in kJ/mol, machine-learned potential, ±2 kJ/mol)**

CCC(=O)NCN(C)C + chloromethane, CCl -> CC(=O)NCN(C)C + chloroethane, CCCl
Broken: C-C in CCC(=O)NCN(C)C 361.9, C-Cl in chloromethane, CCl 349.7
Formed: C-C in CC(=O)NCN(C)C 366.3, C-Cl in chloroethane, CCCl 354.2
ΔH = 711.6 - 720.5 = -8.9 kJ/mol

CCCC(=O)NC + water, O -> CNC(=O)CCO + methane, C
Broken: C-C in CCCC(=O)NC 375.4, O-H in water, O 496.4
Formed: C-O in CNC(=O)CCO 406.2, C-H in methane, C 438.0
ΔH = 871.8 - 844.2 = 27.6 kJ/mol